# Computed binding of pairs of molecules (gas phase, best geometry found, against the relaxed molecules far apart, machine-learned potential, ±0.1 kcal/mol)

| pair | interaction energy (kcal/mol) | closest contact |
| --- | --- | --- |
| C=C(C)C=C=O with CCO (ethanol) | -4.1 | H···O 2.48 Å |
| CO[C@@H](C)CO with C (methane) | -1.6 | H···H 2.59 Å |